## Reaction thermochemistry (computed, isolated molecules, 298.15 K, ±0.03 eV)

reaction: reaction enthalpy (eV)
- COCN=CCC(N)=O + C ⇌ C=NCOC + CCC(N)=O: 0.389
- COCN=CCC(N)=O + [H][H] ⇌ COCNCCC(N)=O: -1.006
- COCN=CCC(N)=O + ClCl ⇌ COC(Cl)N=CCC(N)=O + Cl: -1.399
- COCN=CCC(N)=O + C ⇌ CCC=NCOC + NC=O: 0.403
- COCN=CCC1CC1 + [H][H] ⇌ CCCCC=NCOC: -1.595
- COCN=CCC1CC1 + C ⇌ CC1CC1 + CC=NCOC: 0.075
- COCN=CCC1CC1 + [H][H] ⇌ COCN=CCC(C)C: -1.676
- COCN=CCC1CC1 + ClCl ⇌ ClCOCN=CCC1CC1 + Cl: -1.415
- COCN=CCCN + ClCl ⇌ COC(Cl)N=CCCN + Cl: -1.435
- COCN=CCCN + [H][H] ⇌ COCNCCCN: -0.878
- COCN=CCCN + C ⇌ CC=NCOC + CCN: 0.166
- COCN=CCCN + C ⇌ CCC=NCOC + CN: 0.249
- COCN=CCN + ClCl ⇌ COCN=CC(N)Cl + Cl: -1.478
- COCN=CCN + C ⇌ C=NCOC + CCN: 0.367
- COCN=CCN + ClCl ⇌ COC(Cl)N=CCN + Cl: -1.434
- COCN=CCN + [H][H] ⇌ COCNCCN: -1.009
- COCN=CCSC + C ⇌ CC=NCOC + CSC: 0.175
- COCN=CCSC + ClCl ⇌ CSCC=NCOCCl + Cl: -1.356
- COCN=CCSC + C ⇌ C=NCOC + CCSC: 0.406
- COCN=CCSC + OO ⇌ COCN=CCS(C)=O + O: -2.191
- CS(=O)(=O)CC=NCF + [H][H] ⇌ CS(=O)(=O)CCNCF: -1.059
- CS(=O)(=O)CC=NCF + C ⇌ C=NCF + CCS(C)(=O)=O: 0.275
- CS(=O)(=O)CC=NCF + ClCl ⇌ CS(=O)(=O)C(Cl)C=NCF + Cl: -0.984
- CS(=O)(=O)CC=NCF + ClCl ⇌ CS(=O)(=O)CC=NC(F)Cl + Cl: -1.254
- CS(=O)(=O)CN=CCS + ClCl ⇌ O=S(=O)(CCl)CN=CCS + Cl: -0.993
- CS(=O)(=O)CN=CCS + ClCl ⇌ CS(=O)(=O)CN=CC(S)Cl + Cl: -1.116
- CS(=O)(=O)CN=CCS + [H][H] ⇌ CS(=O)(=O)CNCCS: -0.911
- CS(=O)(=O)CN=CCS + C ⇌ C=NCS(C)(=O)=O + CCS: 0.379
- CSCC=NCC#N + O ⇌ CSCC=NCC(N)=O: -0.955
- CSCC=NCC#N + C ⇌ C=NCC#N + CCSC: 0.428
- CSCC=NCC#N + ClCl ⇌ N#CCN=CCSCCl + Cl: -1.170
- CSCC=NCC#N + OO ⇌ CS(=O)CC=NCC#N + O: -2.203
- CSCC=NCC(=O)O + OO ⇌ CS(=O)CC=NCC(=O)O + O: -2.227
- CSCC=NCC(=O)O + CO ⇌ COC(=O)CN=CCSC + O: -0.221
- CSCC=NCC(=O)O + [H][H] ⇌ CSCCNCC(=O)O: -0.880
- CSCC=NCC(=O)O + C ⇌ CC(=O)O + CN=CCSC: 0.075
- CSCC=NCC(N)=O + O ⇌ CSCC=NCC(=O)O + N: 0.159
- CSCC=NCC(N)=O + C ⇌ C=NCC(N)=O + CCSC: 0.403
- CSCC=NCC(N)=O + OO ⇌ CS(=O)CC=NCC(N)=O + O: -2.242
- CSCC=NCC(N)=O + [H][H] ⇌ CSCCNCC(N)=O: -0.890
- CSCC=NCC1CC1 + ClCl ⇌ CSCC=NCC1(Cl)CC1 + Cl: -1.304
- CSCC=NCC1CC1 + ClCl ⇌ CSC(Cl)C=NCC1CC1 + Cl: -1.161
- CSCC=NCC1CC1 + [H][H] ⇌ CSCC=NCC(C)C: -1.634
- CSCC=NCC1CC1 + OO ⇌ CS(=O)CC=NCC1CC1 + O: -2.235
- CSCC=NCCN + ClCl ⇌ CSC(Cl)C=NCCN + Cl: -1.195
- CSCC=NCCN + ClCl ⇌ CSCC=NC(Cl)CN + Cl: -1.368
- CSCC=NCCN + [H][H] ⇌ CSCCNCCN: -0.852
- CSCC=NCCN + OO ⇌ CS(=O)CC=NCCN + O: -2.256